Calculated conformers (isolated molecules, atoms numbered as in the SMILES, hydrogens last, from a machine-learned potential, ±0.1 kcal/mol)

**CC(C)(Sc1ncc(/C=N/O)nn1)C(F)(F)F**

{"conformer": "1", "shape": "C1-C2-S4-C5 48°; C2-S4-C5-N6 177°; C7-C8-C9-N10 0°; C9-N10-O11-H26 180°; C1-C2-C14-F15 55°", "relative_energy_kcal_per_mol": 0.00}
{"conformer": "2", "shape": "C1-C2-S4-C5 -50°; C2-S4-C5-N6 7°; C7-C8-C9-N10 0°; C9-N10-O11-H26 180°; C1-C2-C14-F15 -54°", "relative_energy_kcal_per_mol": 0.66}
{"conformer": "3", "shape": "C1-C2-S4-C5 48°; C2-S4-C5-N6 177°; C7-C8-C9-N10 174°; C9-N10-O11-H26 -180°; C1-C2-C14-F15 -65°", "relative_energy_kcal_per_mol": 4.48}
{"conformer": "4", "shape": "C1-C2-S4-C5 169°; C2-S4-C5-N6 -4°; C7-C8-C9-N10 178°; C9-N10-O11-H26 180°; C1-C2-C14-F15 53°", "relative_energy_kcal_per_mol": 4.91}

**CC(C)(c1c[nH]nn1)[C@@H](F)CS[C@@H]1CCCC[C@@H]1C(F)(F)F**

{"conformer": "1", "shape": "C1-C2-C4-C5 -32°; C1-C2-C9-F10 53°; C2-C9-C11-S12 164°; C9-C11-S12-C13 -82°; C11-S12-C13-C14 -84°; S12 on C13 axial; C19 on C18 equatorial", "relative_energy_kcal_per_mol": 0.00}
{"conformer": "2", "shape": "C1-C2-C4-C5 -39°; C1-C2-C9-F10 54°; C2-C9-C11-S12 168°; C9-C11-S12-C13 -83°; C11-S12-C13-C14 -89°; S12 on C13 axial; C19 on C18 equatorial", "relative_energy_kcal_per_mol": 0.05}
{"conformer": "3", "shape": "C1-C2-C4-C5 -53°; C1-C2-C9-F10 63°; C2-C9-C11-S12 -72°; C9-C11-S12-C13 114°; C11-S12-C13-C14 -157°; S12 on C13 axial; C19 on C18 equatorial", "relative_energy_kcal_per_mol": 0.26}
{"conformer": "4", "shape": "C1-C2-C4-C5 -25°; C1-C2-C9-F10 58°; C2-C9-C11-S12 175°; C9-C11-S12-C13 115°; C11-S12-C13-C14 -67°; S12 on C13 axial; C19 on C18 equatorial", "relative_energy_kcal_per_mol": 0.47}
{"conformer": "5", "shape": "C1-C2-C4-C5 -177°; C1-C2-C9-F10 179°; C2-C9-C11-S12 96°; C9-C11-S12-C13 167°; C11-S12-C13-C14 -145°; S12 on C13 axial; C19 on C18 equatorial", "relative_energy_kcal_per_mol": 1.37}